Computed isomers (gas phase, 298.15 K, ±0.9 kJ/mol):

**C12H22**

isomer: relative enthalpy (kJ/mol)
CC[C@@H]1CCCC[C@@H]2CCC[C@@H]21: 12
CC[C@@H]1CCCC[C@H]2CCC[C@@H]21: 7
CC[C@@H]1CCCC[C@H]2CCC[C@H]21: 2
CC[C@@H]1CCCC[C@@H]2CCC[C@H]21: 0

**C5H7BrO3**

COC(=O)/C=C(/O)CBr: 28
COC(=O)/C=C(\O)CBr: 0